Distorted molecules, computed positions (Å) and forces (eV/Å, ±0.009). Atoms in the order of the SMILES, hydrogens last

# NCC(=O)c1ccc([N+](=O)[O-])cc1

Energy above the relaxed shape: 0.46 eV

atom,x (Å),y (Å),z (Å),Fx (eV/Å),Fy (eV/Å),Fz (eV/Å)
N1,2.41,-3.24,-0.65,-0.09,-0.03,-0.04
C2,1.91,-1.96,-0.21,0.38,0.25,0.30
C3,0.49,-1.63,-0.66,5.11,5.97,5.39
O4,-0.09,-2.34,-1.29,-5.54,-6.78,-6.00
C5,-0.11,-0.33,-0.23,0.02,0.61,0.33
C6,0.59,0.59,0.56,-0.06,-0.02,-0.03
C7,-0.01,1.78,0.94,-0.01,0.05,0.01
C8,-1.30,2.04,0.52,0.01,-0.01,0.00
N9,-1.93,3.30,0.92,0.02,-0.02,0.01
O10,-1.29,4.06,1.64,-0.02,0.00,-0.02
O11,-3.06,3.52,0.50,-0.01,0.02,0.00
C12,-2.01,1.15,-0.27,-0.04,0.02,0.00
C13,-1.41,-0.04,-0.64,0.11,-0.06,0.02
H14,2.36,-3.29,-1.66,0.02,-0.01,0.00
H15,1.80,-3.98,-0.32,0.02,-0.01,0.00
H16,1.95,-1.91,0.88,0.04,-0.01,0.01
H17,2.57,-1.17,-0.57,0.04,0.00,0.02
H18,1.60,0.38,0.89,0.00,0.00,0.00
H19,0.51,2.51,1.55,0.00,0.00,0.01
H20,-3.02,1.40,-0.58,0.01,0.00,0.00
H21,-1.93,-0.76,-1.25,-0.02,0.02,0.00

# C=C(C)C/C(C#CC)=N\C

Energy above the relaxed shape: 8.58 eV

atom,x (Å),y (Å),z (Å),Fx (eV/Å),Fy (eV/Å),Fz (eV/Å)
C1,-1.53,-1.05,-0.43,-3.13,-4.14,-14.88
C2,-0.44,-0.90,-1.13,-2.07,-1.42,-4.11
C3,-0.26,-1.25,-2.72,1.64,-1.34,5.38
C4,0.65,-0.33,-0.55,8.55,1.05,-0.55
C5,0.65,0.22,0.85,2.11,-11.47,0.94
C6,0.18,1.41,0.98,-3.57,10.15,2.88
C7,-0.26,2.59,1.23,1.88,-3.05,-2.08
C8,-0.73,4.07,1.24,16.25,-4.37,7.16
N9,0.85,-0.75,1.83,-0.87,4.71,0.84
C10,1.28,-2.17,1.77,-10.44,1.09,-0.52
H11,-2.45,-1.59,-1.14,2.30,1.64,2.61
H12,-1.63,-0.97,0.45,-1.45,1.45,12.22
H13,0.10,-0.42,-3.19,0.46,2.39,-1.53
H14,0.53,-2.02,-2.81,-0.43,0.19,0.16
H15,-1.15,-1.63,-3.00,-2.51,-0.84,-1.43
H16,1.07,0.46,-1.24,-0.43,-0.39,0.51
H17,1.61,-1.15,-0.68,-2.24,1.91,0.60
H18,-1.05,4.22,0.48,-7.22,3.61,-15.19
H19,0.31,4.69,1.35,-2.85,-1.30,0.15
H20,-1.22,3.94,2.00,-6.36,0.75,8.72
H21,1.02,-2.70,2.72,0.21,0.76,-1.03
H22,2.18,-2.07,1.61,8.90,-0.20,-1.77
H23,0.64,-2.46,0.89,1.26,-1.19,0.92